Calculated conformers (gas phase, atoms numbered as in the SMILES, hydrogens last, from a machine-learned potential, ±0.1 kcal/mol):

**C=C[C@@H](CC)OC/C=C\[S@](C)=O**

conformer: shape, energy above the lowest (kcal/mol)
1: C1-C2-C3-C4 122°; C2-C3-C4-C5 -66°; C2-C3-O6-C7 68°; C3-O6-C7-C8 71°; O6-C7-C8-C9 -127°, 0.00
2: C1-C2-C3-C4 123°; C2-C3-C4-C5 -176°; C2-C3-O6-C7 72°; C3-O6-C7-C8 -180°; O6-C7-C8-C9 167°, 1.74
3: C1-C2-C3-C4 121°; C2-C3-C4-C5 -65°; C2-C3-O6-C7 68°; C3-O6-C7-C8 178°; O6-C7-C8-C9 164°, 1.91
4: C1-C2-C3-C4 114°; C2-C3-C4-C5 63°; C2-C3-O6-C7 71°; C3-O6-C7-C8 -179°; O6-C7-C8-C9 76°, 2.13
5: C1-C2-C3-C4 121°; C2-C3-C4-C5 -176°; C2-C3-O6-C7 74°; C3-O6-C7-C8 -179°; O6-C7-C8-C9 -136°, 2.21

**COC(CBr)(OC)c1ccncc1**

1: C1-O2-C3-C4 -179°; O2-C3-C4-Br5 175°; O2-C3-O6-C7 -62°; O2-C3-C8-C9 43°, 0.00
2: C1-O2-C3-C4 -172°; O2-C3-C4-Br5 -63°; O2-C3-O6-C7 -58°; O2-C3-C8-C9 -153°, 2.34
3: C1-O2-C3-C4 178°; O2-C3-C4-Br5 44°; O2-C3-O6-C7 -58°; O2-C3-C8-C9 41°, 3.07
4: C1-O2-C3-C4 46°; O2-C3-C4-Br5 55°; O2-C3-O6-C7 56°; O2-C3-C8-C9 177°, 5.17

**O=C(N[C@@H]1Oc2cccnc2C[C@@H]1C(F)F)C1CC1**

1: O1-C2-N3-C4 4°; C2-N3-C4-O5 -135°; C12-C13-C14-F15 -49°; O1-C2-C17-C18 32°, 0.00
2: O1-C2-N3-C4 3°; C2-N3-C4-O5 -85°; C12-C13-C14-F15 -176°; O1-C2-C17-C18 32°, 0.41
3: O1-C2-N3-C4 -16°; C2-N3-C4-O5 -84°; C12-C13-C14-F15 176°; O1-C2-C17-C18 138°, 1.97
4: O1-C2-N3-C4 3°; C2-N3-C4-O5 -95°; C12-C13-C14-F15 -51°; O1-C2-C17-C18 -143°, 2.38

**O=C(N[C@@H]1Oc2cccnc2C[C@H]1C(F)F)C1CC1**

1: O1-C2-N3-C4 16°; C2-N3-C4-O5 73°; C12-C13-C14-F15 -54°; O1-C2-C17-C18 31°, 0.00
2: O1-C2-N3-C4 4°; C2-N3-C4-O5 -144°; C12-C13-C14-F15 -48°; O1-C2-C17-C18 150°, 2.42
3: O1-C2-N3-C4 -11°; C2-N3-C4-O5 -159°; C12-C13-C14-F15 -65°; O1-C2-C17-C18 145°, 3.04